**Computed reaction enthalpies from bond strengths (gas phase, 298.15 K, bond dissociation enthalpies in kcal/mol, ±0.5 kcal/mol)**

C#CCCC(=O)Br + hydrogen peroxide, OO -> hydroxymethylacetylene, C#CCO + O=C(Br)CO
Broken: C-C in C#CCCC(=O)Br 74.3, O-O in hydrogen peroxide, OO 50.1
Formed: C-O in hydroxymethylacetylene, C#CCO 80.6, C-O in O=C(Br)CO 89.1
ΔH = 124.4 - 169.7 = -45.3 kcal/mol

COC(=O)CC(O)CS + chloromethane, CCl -> CCC(=O)OC + OC(Cl)CS
Broken: C-C in COC(=O)CC(O)CS 83.4, C-Cl in chloromethane, CCl 83.6
Formed: C-C in CCC(=O)OC 86.6, C-Cl in OC(Cl)CS 83.6
ΔH = 167.0 - 170.2 = -3.2 kcal/mol